Distorted molecules: computed positions (Å), relaxed positions (Å), forces (meV/Å, ±9) and work on the way back, half of force times distance (meV); atoms in the order of the SMILES, hydrogens last

# CC(=O)NCC(=O)OC(C)C

C1: at (-3.839, 1.198, -2.422); relaxed (-3.826, 1.103, -2.359); force (-172, -1850, 3663); work (202)
C2: at (-3.148, 0.047, -1.433); relaxed (-3.171, 0.157, -1.385); force (3452, 7512, -1500); work (337)
O3: at (-3.768, -0.694, -0.806); relaxed (-3.775, -0.762, -0.857); force (-2957, -3975, 1930); work (96)
N4: at (-1.818, 0.333, -1.126); relaxed (-1.860, 0.386, -1.127); force (-529, 1928, -2752); work (64)
C5: at (-1.103, -0.436, -0.247); relaxed (-1.138, -0.453, -0.214); force (-1833, -3910, 1449); work (89)
C6: at (0.282, -0.036, -0.185); relaxed (0.283, 0.037, -0.115); force (2651, 5075, -2861); work (86)
O7: at (0.798, 0.975, -0.936); relaxed (0.713, 0.994, -0.713); force (-2561, -5575, 4143); work (518)
O8: at (0.951, -0.754, 0.729); relaxed (0.991, -0.730, 0.711); force (-3110, 932, -2290); work (-30)
C9: at (2.200, -0.332, 0.810); relaxed (2.380, -0.358, 0.913); force (7677, -1064, 4124); work (917)
C10: at (3.064, -1.729, 1.269); relaxed (3.079, -1.617, 1.367); force (2620, 14249, 14318); work (1519)
C11: at (2.453, 0.875, 1.815); relaxed (2.454, 0.762, 1.929); force (8861, -14861, 6834); work (1234)
H12: at (-4.791, 1.493, -1.873); relaxed (-4.667, 1.582, -1.863); force (1504, -15, -991); work (88)
H13: at (-4.029, 0.456, -3.082); relaxed (-4.217, 0.523, -3.191); force (-1770, -1768, -2945); work (268)
H14: at (-3.246, 1.901, -2.957); relaxed (-3.146, 1.864, -2.736); force (575, 853, 444); work (62)
H15: at (-1.219, 1.009, -1.643); relaxed (-1.356, 1.146, -1.550); force (-1134, -691, 304); work (44)
H16: at (-1.047, -1.598, -0.738); relaxed (-1.137, -1.494, -0.542); force (-290, 2522, 2068); work (347)
H17: at (-1.662, -0.354, 0.838); relaxed (-1.588, -0.444, 0.780); force (1707, -959, -2383); work (175)
H18: at (2.839, -0.112, -0.029); relaxed (2.768, -0.020, -0.046); force (-1204, 290, -1300); work (67)
H19: at (4.131, -1.337, 1.605); relaxed (4.137, -1.414, 1.523); force (-1720, -1122, -1877); work (115)
H20: at (2.802, -2.060, 2.377); relaxed (2.652, -1.971, 2.305); force (-408, 456, -2316); work (134)
H21: at (2.925, -2.354, 0.694); relaxed (2.982, -2.403, 0.621); force (-1722, -11105, -10342); work (600)
H22: at (3.756, 0.901, 2.228); relaxed (3.494, 1.034, 2.101); force (-3850, 444, -2175); work (672)
H23: at (2.182, 0.465, 3.033); relaxed (2.021, 0.438, 2.875); force (22, 1011, -3490); work (260)
H24: at (2.031, 1.640, 1.711); relaxed (1.923, 1.642, 1.573); force (-5807, 11622, -2053); work (467)

Sum of the work: 8333 meV. Energy above the relaxed shape: 8440 meV

# Nc1ccc(C=C=CCC2CC2)cc1

N1: at (2.923, 1.786, 3.684); relaxed (2.904, 1.761, 3.597); force (1425, -544, -10426); work (447)
C2: at (1.797, 1.534, 2.751); relaxed (1.838, 1.590, 2.707); force (2740, 999, 130); work (81)
C3: at (0.474, 1.830, 3.092); relaxed (0.527, 1.840, 3.108); force (1374, 138, 2472); work (57)
C4: at (-0.546, 1.719, 2.232); relaxed (-0.519, 1.723, 2.202); force (-731, -538, -3355); work (39)
C5: at (-0.288, 1.358, 0.843); relaxed (-0.292, 1.357, 0.875); force (-50, 965, 2674); work (42)
C6: at (-1.443, 1.231, -0.054); relaxed (-1.425, 1.233, -0.052); force (-222, -314, 408); work (-2)
C7: at (-1.287, 0.818, -1.289); relaxed (-1.333, 0.882, -1.315); force (-835, 1412, 1691); work (42)
C8: at (-1.268, 0.522, -2.525); relaxed (-1.224, 0.492, -2.558); force (1150, -1306, -3209); work (98)
C9: at (-1.224, -0.939, -2.978); relaxed (-1.271, -0.952, -2.996); force (-54, -591, 296); work (2)
C10: at (-1.363, -1.949, -1.790); relaxed (-1.381, -1.920, -1.852); force (-1270, 2979, -2055); work (118)
C11: at (-0.134, -2.382, -1.130); relaxed (-0.133, -2.335, -1.132); force (-1818, -842, 926); work (-22)
C12: at (-0.928, -3.298, -2.026); relaxed (-0.859, -3.317, -2.014); force (1333, -731, 26); work (53)
C13: at (1.066, 1.196, 0.522); relaxed (1.026, 1.112, 0.481); force (13, -1503, -1724); work (98)
C14: at (2.146, 1.218, 1.427); relaxed (2.074, 1.228, 1.378); force (-7548, 1447, 2067); work (228)
H15: at (3.699, 1.181, 3.279); relaxed (3.722, 1.223, 3.364); force (-1263, 1159, 1900); work (91)
H16: at (2.633, 1.693, 4.518); relaxed (2.654, 1.637, 4.564); force (-1744, -1365, 7801); work (199)
H17: at (0.273, 2.131, 4.133); relaxed (0.326, 2.130, 4.131); force (135, -137, -559); work (4)
H18: at (-1.558, 1.941, 2.518); relaxed (-1.531, 1.920, 2.532); force (-208, -17, 189); work (-1)
H19: at (-2.484, 1.375, 0.357); relaxed (-2.408, 1.449, 0.355); force (1336, -79, -417); work (48)
H20: at (-1.107, 1.244, -3.362); relaxed (-1.096, 1.242, -3.334); force (-326, -281, 993); work (12)
H21: at (-2.080, -1.072, -3.655); relaxed (-2.105, -1.086, -3.689); force (232, -157, 4); work (-2)
H22: at (-0.290, -1.167, -3.585); relaxed (-0.364, -1.173, -3.567); force (-977, 335, 799); work (42)
H23: at (-2.285, -1.781, -1.231); relaxed (-2.263, -1.804, -1.238); force (410, -140, 70); work (6)
H24: at (0.741, -1.987, -1.454); relaxed (0.802, -1.934, -1.496); force (2424, 996, -1139); work (124)
H25: at (-0.177, -2.503, -0.089); relaxed (-0.181, -2.473, -0.062); force (-54, -390, 1151); work (10)
H26: at (-1.439, -4.078, -1.565); relaxed (-1.399, -4.121, -1.539); force (-776, -1151, 709); work (18)
H27: at (-0.434, -3.585, -2.921); relaxed (-0.405, -3.573, -2.960); force (76, 20, -797); work (17)
H28: at (1.289, 0.829, -0.519); relaxed (1.227, 0.826, -0.544); force (-197, 668, 982); work (-7)
H29: at (3.012, 1.025, 1.047); relaxed (3.089, 1.041, 1.050); force (5426, -1027, -1605); work (198)

Sum of the work: 2044 meV. Energy above the relaxed shape: 1979 meV

# CC#C/C=C\C=C/Cl

C1: at (-1.255, 1.325, 2.776); relaxed (-1.264, 1.291, 2.796); force (303, -2952, 901); work (58)
C2: at (-0.435, 1.174, 1.598); relaxed (-0.458, 1.172, 1.586); force (1080, 147, -1871); work (-1)
C3: at (0.194, 1.074, 0.552); relaxed (0.211, 1.079, 0.582); force (-1314, -370, 1061); work (4)
C4: at (0.924, 0.990, -0.664); relaxed (1.011, 1.002, -0.592); force (2344, 2374, 1235); work (161)
C5: at (1.084, -0.044, -1.485); relaxed (1.015, -0.043, -1.444); force (-5716, -1335, 5528); work (310)
C6: at (0.223, -1.226, -1.301); relaxed (0.201, -1.222, -1.265); force (662, 1911, 646); work (8)
C7: at (0.172, -2.246, -2.097); relaxed (0.172, -2.282, -2.082); force (81, -3252, -1766); work (45)
Cl8: at (1.242, -2.422, -3.516); relaxed (1.125, -2.412, -3.514); force (-784, 53, 796); work (47)
H9: at (-1.962, 2.090, 2.650); relaxed (-2.027, 2.058, 2.672); force (-1160, 816, -206); work (22)
H10: at (-1.761, 0.275, 2.939); relaxed (-1.760, 0.349, 3.024); force (687, 2210, 60); work (85)
H11: at (-0.644, 1.584, 3.651); relaxed (-0.642, 1.565, 3.645); force (-187, -278, -176); work (3)
H12: at (1.651, 1.867, -0.700); relaxed (1.653, 1.848, -0.798); force (-1020, -1094, -598); work (39)
H13: at (1.648, -0.046, -2.243); relaxed (1.661, -0.003, -2.309); force (4420, 262, -5535); work (217)
H14: at (-0.443, -1.311, -0.467); relaxed (-0.445, -1.258, -0.396); force (-170, 415, 494); work (29)
H15: at (-0.454, -3.153, -1.877); relaxed (-0.452, -3.143, -1.906); force (774, 1091, -570); work (14)

Sum of the work: 1040 meV. Energy above the relaxed shape: 984 meV

# C=C/C=C/C=C/C=C/[S@](C)=O

C1: at (1.509, -2.525, -4.870); relaxed (1.502, -2.519, -4.872); force (220, 573, -204); work (1)
C2: at (1.235, -1.414, -4.119); relaxed (1.227, -1.436, -4.132); force (15, -2596, 61); work (28)
C3: at (0.756, -1.518, -2.741); relaxed (0.732, -1.502, -2.773); force (-131, 1517, -1052); work (31)
C4: at (0.438, -0.396, -2.039); relaxed (0.458, -0.415, -2.023); force (185, -1970, 914); work (28)
C5: at (-0.028, -0.490, -0.668); relaxed (-0.043, -0.488, -0.674); force (-253, -907, 85); work (1)
C6: at (-0.319, 0.584, 0.088); relaxed (-0.329, 0.595, 0.080); force (-115, -261, 777); work (-4)
C7: at (-0.837, 0.495, 1.453); relaxed (-0.842, 0.495, 1.427); force (461, 769, -1157); work (14)
C8: at (-1.153, 1.562, 2.192); relaxed (-1.137, 1.551, 2.196); force (-341, -1629, 868); work (8)
S9: at (-1.868, 1.273, 3.809); relaxed (-1.843, 1.286, 3.797); force (185, 848, -465); work (11)
C10: at (-0.538, 2.090, 4.696); relaxed (-0.516, 2.070, 4.727); force (782, -1444, 1191); work (42)
O11: at (-1.757, -0.164, 4.084); relaxed (-1.766, -0.165, 4.081); force (65, -573, 157); work (0)
H12: at (1.923, -2.419, -5.916); relaxed (1.866, -2.432, -5.884); force (-663, -289, 1403); work (43)
H13: at (1.353, -3.541, -4.440); relaxed (1.362, -3.515, -4.474); force (232, 896, -507); work (21)
H14: at (1.356, -0.458, -4.550); relaxed (1.375, -0.448, -4.552); force (171, 980, -285); work (7)
H15: at (0.586, -2.499, -2.350); relaxed (0.576, -2.489, -2.350); force (13, -373, 318); work (-2)
H16: at (0.607, 0.555, -2.467); relaxed (0.615, 0.573, -2.444); force (55, 889, -354); work (4)
H17: at (-0.176, -1.522, -0.242); relaxed (-0.200, -1.476, -0.253); force (151, 1140, -492); work (27)
H18: at (-0.139, 1.560, -0.313); relaxed (-0.176, 1.586, -0.333); force (-35, 485, -215); work (9)
H19: at (-0.954, -0.476, 1.855); relaxed (-1.000, -0.492, 1.849); force (-246, -846, 500); work (11)
H20: at (-1.058, 2.552, 1.879); relaxed (-1.047, 2.580, 1.874); force (72, 1473, -477); work (22)
H21: at (0.398, 1.523, 4.547); relaxed (0.404, 1.524, 4.534); force (-432, 196, -301); work (1)
H22: at (-0.732, 2.009, 5.776); relaxed (-0.788, 2.009, 5.779); force (-302, 144, -348); work (8)
H23: at (-0.400, 3.105, 4.428); relaxed (-0.429, 3.111, 4.422); force (-84, 976, -415); work (5)

Sum of the work: 315 meV. Energy above the relaxed shape: 318 meV